Conformers of CO/C(CC#N)=N\CC(=O)O (calculated, isolated molecules, atoms numbered as in the SMILES, hydrogens last, ±0.4 kJ/mol)

conformer,shape,relative energy (kJ/mol)
1,C1-O2-C3-C4 34°; O2-C3-C4-C5 54°; C3-N7-C8-C9 68°; N7-C8-C9-O10 -10°; C8-C9-O11-H19 179°,0.0
2,C1-O2-C3-C4 -1°; O2-C3-C4-C5 67°; C3-N7-C8-C9 179°; N7-C8-C9-O10 -178°; C8-C9-O11-H19 -1°; hydrogen bond O11-H···N7 1.94 Å,1.2
3,C1-O2-C3-C4 3°; O2-C3-C4-C5 69°; C3-N7-C8-C9 -177°; N7-C8-C9-O10 -180°; C8-C9-O11-H19 0°; hydrogen bond O11-H···N7 1.94 Å,1.2
4,C1-O2-C3-C4 33°; O2-C3-C4-C5 -76°; C3-N7-C8-C9 69°; N7-C8-C9-O10 -11°; C8-C9-O11-H19 179°,4.8
5,C1-O2-C3-C4 38°; O2-C3-C4-C5 171°; C3-N7-C8-C9 68°; N7-C8-C9-O10 -11°; C8-C9-O11-H19 180°,8.2